## Conformers, computed (isolated molecules, atoms numbered as in the SMILES, hydrogens last, ±0.4 kJ/mol)

### C[C@H]1CC[C@@H](N(O)C(=O)Nc2nnc[nH]2)[C@@H]1C#N

conformer: shape | ΔE (kJ/mol)
1: C4-C5-N6-O7 56°; C5-N6-O7-H28 110°; C5-N6-C8-O9 -35°; N6-C8-N10-C11 177°; C8-N10-C11-N12 177°; hydrogen bond N15-H···O9 2.08 Å | 0.00
2: C4-C5-N6-O7 -90°; C5-N6-O7-H28 -101°; C5-N6-C8-O9 31°; N6-C8-N10-C11 -176°; C8-N10-C11-N12 -178°; hydrogen bond N15-H···O9 2.08 Å | 1.63
3: C4-C5-N6-O7 63°; C5-N6-O7-H28 -109°; C5-N6-C8-O9 38°; N6-C8-N10-C11 -178°; C8-N10-C11-N12 -179°; hydrogen bond N15-H···O9 2.08 Å | 2.23
4: C4-C5-N6-O7 -158°; C5-N6-O7-H28 100°; C5-N6-C8-O9 -29°; N6-C8-N10-C11 176°; C8-N10-C11-N12 179°; hydrogen bond N15-H···O9 2.08 Å | 5.54

### C#CC/C(CO)=N/O

1: C2-C3-C4-C5 -59°; C3-C4-C5-O6 -11°; C4-C5-O6-H14 68°; C4-N7-O8-H15 -179° | 0.00
2: C2-C3-C4-C5 57°; C3-C4-C5-O6 116°; C4-C5-O6-H14 61°; C4-N7-O8-H15 -179°; hydrogen bond O6-H···O8 2.11 Å | 1.91
3: C2-C3-C4-C5 -180°; C3-C4-C5-O6 0°; C4-C5-O6-H14 180°; C4-N7-O8-H15 -180° | 11.87